# Reaction enthalpies from bond strengths, calculated (gas phase, 298.15 K, bond dissociation enthalpies in kcal/mol, machine-learned potential, ±0.5 kcal/mol)

ClC=CC1CO1 + ClCl (chlorine) → Cl (hydrogen chloride) + ClC=CC1(Cl)CO1; broken H-C in ClC=CC1CO1 92.2, Cl-Cl in ClCl (chlorine) 57.8; formed H-Cl in Cl (hydrogen chloride) 103.0, C-Cl in ClC=CC1(Cl)CO1 76.8; ΔH 150.0 - 179.8 = -29.8 kcal/mol